# Calculated geometry (isolated molecules, Å, at the energy minimum)

## CO[C@]1(C(F)(F)F)CS[C@@H]([N+](=O)[O-])[C@@H](C(=O)Nc2ccc(F)s2)C1, C12H12F4N2O4S2

Rotational constants (GHz): 0.416, 0.100, 0.095

36
CO[C@]1(C(F)(F)F)CS[C@@H]([N+](=O)[O-])[C@@H](C(=O)Nc2ccc(F)s2)C1
C 0.0580 2.4925 -0.6092
H 2.1623 2.5899 -1.0357
O 2.8807 -1.6387 -0.3287
F -0.1753 -5.6600 4.2497
C -1.4774 3.0033 -2.4306
H 1.0847 1.4741 1.0000
C 0.1610 1.3818 0.4336
N -0.6839 -2.1599 0.6226
C 0.0729 -1.0626 0.8879
H 1.0286 -1.2565 -1.6925
H -1.3566 4.0810 -2.3435
H -2.1797 -4.4765 0.3392
S 1.3196 0.9099 -2.5208
C 0.0744 -0.0003 -0.2031
F -0.9334 3.9803 0.9540
H -1.9246 -6.3278 2.2249
C -0.5354 -4.9804 3.1637
H -2.5151 2.7797 -2.6570
O 3.0959 0.5097 -0.0881
H 1.1529 3.2322 -2.3351
S 0.1511 -3.4164 2.9105
O 0.7289 -0.9508 1.9063
C -1.4088 -5.3821 2.2123
H -0.8487 -0.0604 -0.7820
C -1.5424 -4.3804 1.2053
C -0.7691 -3.2840 1.4498
H -0.6707 1.4897 1.1291
F 1.2184 3.9572 0.8581
F 0.0802 4.8788 -0.7179
O -1.2084 2.3306 -1.2060
C 1.2341 2.4493 -1.5832
H -1.2357 -2.1808 -0.2174
C 1.1970 -0.2976 -1.2086
N 2.5139 -0.4868 -0.4820
H -0.8520 2.6204 -3.2377
C 0.1025 3.8417 0.1325

## Nc1cccc2ccc(CO)c(S(N)(=O)=O)c12, C11H12N2O3S

Rotational constants (GHz): 0.672, 0.418, 0.281

29
Nc1cccc2ccc(CO)c(S(N)(=O)=O)c12
S 1.3838 -0.8453 1.6023
O 2.7045 -0.9476 1.0621
C 0.4566 2.9087 -1.0378
C -1.2398 0.7285 -1.1377
C -0.2563 -3.2017 0.3963
H 1.6356 1.3285 1.9717
C -1.6957 -1.6279 -0.8649
H -2.5715 2.0070 -2.2398
N 1.3135 0.5104 2.4828
C -1.6249 1.9560 -1.7206
H -0.6465 -3.1494 2.2620
C -0.5439 -1.7825 -0.0569
C -2.0699 -0.4041 -1.3271
O -1.0366 -3.5962 1.5041
O 0.8856 -1.8689 2.4671
C 0.2214 -0.6682 0.2463
C -0.7969 3.0429 -1.6456
C -0.0202 0.6015 -0.4057
H 0.8060 -3.3517 0.5819
H 0.4410 0.6115 2.9792
N 2.1623 1.6904 0.0925
H -2.9857 -0.2803 -1.8890
C 0.8700 1.7263 -0.4531
H -1.0793 3.9868 -2.0888
H 1.1482 3.7417 -1.0515
H -0.5447 -3.8569 -0.4251
H -2.2978 -2.5035 -1.0658
H 2.7388 2.4409 -0.2528
H 2.6423 0.8032 0.0138

## N#CC[C@H](F)Cl, C3H3ClFN

Rotational constants (GHz): 7.812, 1.493, 1.305

9
N#CC[C@H](F)Cl
C 0.5174 -0.6026 -0.5260
Cl 0.0558 -2.2734 -0.8763
F 0.6189 0.0825 -1.6949
C -0.5419 0.0425 0.3474
C -0.1532 1.4008 0.7252
H 1.4958 -0.6265 -0.0554
N 0.1697 2.4659 1.0349
H -0.6806 -0.5544 1.2463
H -1.4818 0.0652 -0.2012

## O=C(N[C@H]1CCOC1)N1CC[C@]23CCS[C@H]2CCC[C@@H]13, C15H24N2O2S

Rotational constants (GHz): 0.761, 0.153, 0.140

44
O=C(N[C@H]1CCOC1)N1CC[C@]23CCS[C@H]2CCC[C@@H]13
H -3.1729 1.0095 -0.2437
H 2.5115 4.3417 0.1477
H -3.9726 -0.3457 -1.9300
H -0.5042 -4.1968 1.5162
H 1.2341 2.2491 -0.6140
C -2.9708 -1.7915 0.9430
C -1.0143 1.3295 -0.0250
H 0.1268 -2.5214 -0.2378
C 3.8792 2.3139 -1.9485
H -0.9140 -2.8988 2.6170
N 0.0032 0.3057 0.2826
C -2.3407 -3.1906 1.0227
S -4.4801 -1.7908 -0.0760
C -3.5795 -1.3036 -1.5953
H -1.5853 -0.4827 -1.8668
H 4.2672 4.0308 0.1008
H 4.9950 1.4213 -0.3023
O 3.1763 3.5129 -1.5951
H 4.8691 2.5712 -2.3295
C -2.3447 0.6782 0.3792
H -3.2381 -1.4326 1.9390
C 3.0938 2.2337 0.3248
H -1.6139 -2.1698 -1.3951
C 3.2811 3.6492 -0.1839
N 1.6853 1.8948 0.2149
H 0.9953 -2.1875 1.2557
C 0.0082 -2.2168 0.8039
H -2.9779 -3.8287 1.6363
C -2.0317 -0.8128 0.2508
C -0.6452 -0.8539 0.8964
H 3.4057 2.0876 1.3543
H -3.7590 -2.0377 -2.3764
C 3.9705 1.4614 -0.6691
H 3.3156 1.8331 -2.7450
C -0.9078 -3.1848 1.5611
H 3.6179 0.4419 -0.7985
O 1.9782 -0.0329 1.3867
C -2.0936 -1.2081 -1.2316
H -2.3487 -3.6303 0.0237
C 1.2698 0.6662 0.6776
H -0.7817 -0.6501 1.9698
H -0.8197 2.2454 0.5328
H -1.0026 1.5750 -1.0898
H -2.5847 0.9158 1.4166

## O=C(N[C@H]1CCOC1)N1CC[C@]23CCS[C@@H]2CCC[C@@H]13, C15H24N2O2S

Rotational constants (GHz): 0.731, 0.156, 0.141

44
O=C(N[C@H]1CCOC1)N1CC[C@]23CCS[C@@H]2CCC[C@@H]13
C 0.1139 -0.1390 -1.3678
C 2.2500 1.1991 2.8164
H 3.1837 1.4065 2.3030
H -0.1695 1.1132 -4.4506
H 3.1954 1.1242 4.7542
C 1.4789 2.4770 3.1707
O 1.8603 1.4905 0.1197
H -2.5072 -0.6676 0.1289
H -4.4254 -1.1614 -1.8136
H 2.1791 3.2799 3.3957
C -1.1147 -1.0244 -1.5419
H 0.9627 -0.7356 -1.7376
C 0.0800 1.0561 -2.2926
C -3.4789 -1.6365 -1.5700
H -2.0125 -0.1622 -3.2229
H 1.3713 0.4620 -3.9327
C 1.2329 0.6110 0.6905
C -0.2477 -0.9881 -3.9157
H 0.8725 -1.9967 0.8682
H 0.8635 2.7613 5.2533
H -0.8756 1.5800 -2.2250
C -2.4729 -0.6213 -0.9587
H 2.6499 -0.4739 4.1793
H -0.7603 -1.5213 1.3421
H -2.7330 0.3946 -1.2554
S -2.7482 -2.3583 -3.1099
H -1.4083 -2.9332 -0.4605
C 0.3026 0.4592 -3.7170
H -3.6761 -2.4595 -0.8869
C 0.6884 2.0690 4.4278
C -0.0426 -1.5163 0.5199
H 0.1517 -2.7733 -1.2648
C -1.4633 -1.0875 -3.0226
N 0.2363 -0.1215 0.0870
H -0.3835 1.9985 4.2558
H 0.8487 2.7996 2.3465
H 0.8667 1.7647 -2.0561
H 0.4977 -1.7417 -3.6576
O 1.1460 0.7607 4.7956
H 0.7288 -0.1905 2.5002
C -0.6256 -2.2280 -0.7302
N 1.4699 0.2802 2.0048
H -0.5074 -1.1382 -4.9629
C 2.4220 0.5890 4.1932